Distorted molecules: calculated positions (Å) and forces (eV/Å, ±0.009); atoms in the order of the SMILES, hydrogens last

C=C[C@@H](CF)C[C@H](C=C)C(F)F

Energy above the relaxed shape: 1.668 eV

Positions:
C1 1.905 -3.004 -0.384
C2 0.723 -2.379 -0.659
C3 0.424 -0.896 -0.583
C4 -0.191 -0.486 -1.910
F5 -1.540 -1.023 -2.037
C6 -0.497 -0.510 0.576
C7 -0.759 0.943 0.595
C8 0.498 1.792 0.697
C9 0.698 2.840 -0.278
C10 -1.724 1.290 1.805
F11 -0.923 0.980 2.993
F12 -2.844 0.629 1.837
H13 1.982 -4.050 -0.341
H14 2.722 -2.325 -0.275
H15 -0.213 -3.105 -0.743
H16 1.405 -0.361 -0.536
H17 -0.259 0.594 -2.052
H18 0.403 -0.912 -2.820
H19 0.041 -0.830 1.518
H20 -1.457 -1.016 0.479
H21 -1.335 1.246 -0.310
H22 1.170 1.639 1.453
H23 0.110 3.108 -0.995
H24 1.608 3.426 -0.125
H25 -1.831 2.358 1.901

Forces:
C1 -2.068 2.667 -0.777
C2 -1.368 -2.793 1.256
C3 0.551 -0.579 -1.211
C4 -0.216 -0.998 -2.160
F5 1.669 0.721 0.277
C6 1.244 -1.489 0.721
C7 -1.339 1.702 0.922
C8 -2.404 3.541 -5.524
C9 4.140 -4.148 7.920
C10 4.325 0.371 0.521
F11 -1.544 0.046 -1.359
F12 -0.774 -0.620 0.110
H13 0.291 -0.984 -0.020
H14 0.909 -0.189 0.294
H15 1.834 1.795 -0.044
H16 -0.698 -0.223 0.146
H17 -0.163 -0.159 0.151
H18 -1.048 0.640 1.700
H19 -0.882 0.302 -0.832
H20 0.216 -0.342 0.125
H21 0.409 -0.137 0.515
H22 1.591 -0.396 1.700
H23 -3.734 1.108 -4.120
H24 -0.296 -0.104 -0.235
H25 -0.643 0.272 -0.078

Clc1ccc(C2=C[C@@H](c3cccs3)C2)cc1

Energy above the relaxed shape: 0.797 eV

Positions:
Cl1 -3.869 1.441 4.829
C2 -2.821 1.155 3.439
C3 -3.259 0.384 2.385
C4 -2.480 0.188 1.205
C5 -1.231 0.802 1.212
C6 -0.407 0.616 0.041
C7 0.836 1.068 -0.360
C8 0.818 0.330 -1.678
C9 1.817 -0.721 -1.925
C10 2.447 -1.077 -3.072
C11 3.366 -2.216 -2.999
C12 3.413 -2.605 -1.657
S13 2.364 -1.765 -0.631
C14 -0.582 -0.171 -1.261
C15 -0.832 1.656 2.222
C16 -1.593 1.841 3.358
H17 -4.246 -0.084 2.490
H18 -2.774 -0.428 0.502
H19 1.569 1.673 0.080
H20 0.788 0.959 -2.595
H21 2.225 -0.633 -4.044
H22 3.930 -2.629 -3.763
H23 4.029 -3.463 -1.304
H24 -1.492 0.121 -1.869
H25 -0.683 -1.271 -1.110
H26 0.158 2.138 2.162
H27 -1.298 2.461 4.152

Forces:
Cl1 0.488 -0.260 -0.582
C2 0.284 0.868 0.057
C3 -0.851 -0.906 -0.801
C4 1.075 3.304 5.838
C5 -0.394 -0.293 -1.624
C6 2.207 0.443 -1.285
C7 -2.028 -1.141 0.082
C8 -0.420 0.585 -0.946
C9 0.916 -0.876 0.630
C10 0.579 -0.917 -1.746
C11 -2.111 1.997 3.761
C12 1.147 -1.553 -1.570
S13 -0.145 0.505 -0.008
C14 -2.160 -0.769 0.435
C15 1.044 0.488 0.927
C16 -1.048 -1.074 -0.684
H17 0.489 0.157 -0.193
H18 -1.431 -2.800 -3.496
H19 0.917 0.756 0.557
H20 -0.027 -0.145 0.598
H21 0.019 0.182 0.402
H22 0.837 -0.595 -1.277
H23 -0.686 0.925 -0.029
H24 1.152 -0.026 0.377
H25 0.347 0.659 -0.155
H26 -0.642 -0.236 -0.069
H27 0.442 0.721 0.803

C[C@@H](N=[N+]=[N-])C1CCC1

Energy above the relaxed shape: 8.172 eV

Positions:
C1 1.804 -0.432 1.077
C2 0.298 -0.325 1.025
N3 -0.215 0.537 2.319
N4 0.339 1.840 2.058
N5 0.468 2.981 2.143
C6 0.039 0.053 -0.439
C7 -1.644 0.282 -0.768
C8 -1.287 -0.083 -2.051
C9 0.124 -0.920 -1.362
H10 2.130 0.323 1.168
H11 1.944 -0.773 2.151
H12 2.274 -1.284 0.454
H13 -0.089 -1.215 1.285
H14 0.389 1.122 -0.604
H15 -2.051 1.448 -0.321
H16 -2.161 -0.704 -0.112
H17 -1.236 0.720 -2.615
H18 -1.951 -0.917 -2.401
H19 0.969 -0.698 -2.002
H20 0.008 -1.933 -1.281

Forces:
C1 -6.966 -19.558 1.586
C2 1.966 3.214 -0.108
N3 2.854 3.071 -3.918
N4 -2.411 -0.988 1.753
N5 0.191 -2.646 -0.487
C6 -5.571 7.049 8.536
C7 -0.098 1.072 9.976
C8 0.188 -8.175 -1.343
C9 0.107 1.168 -8.701
H10 8.404 17.821 0.368
H11 0.278 -0.301 -0.945
H12 -0.702 1.997 0.553
H13 -1.770 -3.085 0.490
H14 0.345 -1.666 -0.397
H15 0.744 -3.659 -1.800
H16 1.073 3.185 -1.725
H17 1.247 3.231 -3.581
H18 0.367 1.253 -0.775
H19 0.528 -0.778 -0.400
H20 -0.775 -2.203 0.918

CP(C)[C@@H]1[C@@H]2[C@H](Br)[C@@H]21

Energy above the relaxed shape: 1.752 eV

Positions:
C1 -1.050 1.970 0.737
P2 -0.331 0.236 1.194
C3 1.267 0.688 1.804
C4 0.201 -0.200 -0.615
C5 -0.600 -0.795 -1.679
C6 -0.650 -2.265 -1.270
Br7 -1.770 -2.925 0.342
C8 0.648 -1.478 -1.105
H9 -1.225 2.435 1.633
H10 -0.245 2.487 0.156
H11 -1.921 1.872 0.176
H12 1.831 1.411 1.144
H13 1.186 1.122 2.718
H14 1.858 -0.156 1.946
H15 0.815 0.669 -0.943
H16 -0.737 -0.459 -2.624
H17 -0.709 -2.874 -1.927
H18 1.527 -1.692 -1.604

Forces:
C1 3.500 -2.007 -1.152
P2 -1.952 0.002 -1.832
C3 1.096 1.450 -3.012
C4 0.042 2.510 2.349
C5 -0.269 -2.794 2.290
C6 1.369 9.858 9.078
Br7 0.786 0.389 -1.195
C8 -2.127 -1.854 -0.049
H9 -0.483 1.392 2.083
H10 -0.780 -0.130 0.428
H11 -1.455 -0.225 -0.947
H12 -0.509 -0.690 0.503
H13 -0.414 1.420 2.766
H14 1.045 -1.651 0.052
H15 -0.250 -0.603 -0.032
H16 -0.374 1.006 -2.600
H17 -0.776 -7.688 -7.884
H18 1.552 -0.384 -0.849

C=C[C@@H]1NC(=O)[C@@H]1CN

Energy above the relaxed shape: 0.415 eV

Positions:
C1 -2.274 -1.643 0.037
C2 -1.204 -0.937 0.398
C3 0.117 -1.092 -0.274
N4 1.253 -1.185 0.547
C5 1.901 -0.100 0.247
O6 2.893 0.462 0.638
C7 0.823 0.199 -0.808
C8 0.144 1.549 -0.669
N9 0.033 1.932 0.737
H10 -2.219 -2.374 -0.760
H11 -3.230 -1.510 0.523
H12 -1.253 -0.200 1.189
H13 0.063 -1.885 -1.023
H14 1.445 -1.880 1.388
H15 1.196 0.061 -1.822
H16 -0.860 1.487 -1.089
H17 0.703 2.274 -1.270
H18 -0.502 2.785 0.825
H19 0.955 2.122 1.111

Forces:
C1 -0.009 -0.018 -0.012
C2 0.039 -0.017 0.095
C3 -0.971 0.556 -1.240
N4 1.033 -5.580 5.642
C5 0.462 2.293 -1.402
O6 0.251 -0.068 0.259
C7 -0.251 0.927 -0.829
C8 -0.022 0.001 -0.054
N9 -0.019 -0.028 0.005
H10 -0.002 0.002 0.004
H11 0.015 0.008 -0.008
H12 -0.004 0.006 0.000
H13 -0.034 -0.024 -0.023
H14 -0.490 1.904 -2.402
H15 -0.012 0.011 -0.041
H16 -0.019 0.015 -0.009
H17 0.009 -0.003 0.008
H18 0.000 0.008 0.000
H19 0.025 0.007 0.005

COc1ccc(C[SiH2]c2ccncc2)cc1

Energy above the relaxed shape: 0.662 eV

Positions:
C1 1.345 -1.084 -4.175
O2 2.192 -0.881 -3.089
C3 1.681 -1.037 -1.865
C4 2.531 -0.862 -0.798
C5 2.130 -1.002 0.537
C6 0.749 -1.335 0.778
C7 0.285 -1.349 2.205
Si8 0.058 0.360 2.924
C9 -1.129 1.347 1.789
C10 -2.451 1.554 2.150
C11 -3.305 2.204 1.195
N12 -2.910 2.692 0.040
C13 -1.617 2.500 -0.285
C14 -0.721 1.803 0.544
C15 -0.075 -1.422 -0.232
C16 0.342 -1.352 -1.567
H17 1.873 -0.927 -5.063
H18 0.892 -2.092 -4.182
H19 0.485 -0.340 -4.169
H20 3.567 -0.664 -1.010
H21 2.806 -0.894 1.328
H22 -0.645 -1.887 2.260
H23 0.938 -1.883 2.845
H24 1.292 1.092 2.924
H25 -0.553 0.356 4.275
H26 -2.889 1.200 3.024
H27 -4.346 2.397 1.441
H28 -1.292 2.822 -1.277
H29 0.326 1.698 0.179
H30 -1.153 -1.660 -0.076
H31 -0.415 -1.428 -2.341

Forces:
C1 -2.660 0.312 0.744
O2 0.806 0.053 -0.533
C3 -2.079 -0.447 0.711
C4 1.179 -0.045 1.666
C5 -2.255 -0.597 -2.426
C6 3.924 1.349 3.571
C7 -0.559 0.216 -0.342
Si8 -1.357 0.463 -0.691
C9 0.541 -0.833 1.068
C10 -0.634 1.103 -2.894
C11 0.290 -0.262 1.708
N12 0.660 0.068 -0.755
C13 0.229 -0.754 0.236
C14 0.645 0.935 -1.284
C15 -3.408 -1.176 -3.150
C16 0.333 0.624 -0.725
H17 1.038 0.156 -1.107
H18 0.301 0.307 0.093
H19 0.887 -0.764 0.085
H20 0.242 0.170 -0.087
H21 0.871 0.172 0.948
H22 -0.644 -0.136 0.106
H23 0.938 -0.602 0.556
H24 0.819 0.265 0.113
H25 0.105 -0.132 -0.037
H26 -0.440 -0.501 1.481
H27 0.090 -0.191 0.054
H28 -0.166 0.114 0.375
H29 -0.887 -0.083 0.425
H30 0.942 0.331 0.015
H31 0.246 -0.112 0.077

C#CC[C@@H]1CC[C@@H](Cl)C1

Energy above the relaxed shape: 5.925 eV

Positions:
C1 1.069 0.437 2.719
C2 1.163 -0.206 1.858
C3 1.187 -1.270 0.792
C4 0.291 -0.949 -0.505
C5 0.721 0.464 -0.838
C6 -0.385 1.479 -0.936
C7 -1.401 0.475 -0.957
Cl8 -1.950 -0.042 -2.730
C9 -1.178 -0.724 0.050
H10 1.225 1.250 3.534
H11 0.595 -2.132 1.278
H12 2.164 -1.520 0.540
H13 0.252 -1.553 -1.142
H14 1.660 0.932 -0.361
H15 1.030 0.378 -1.986
H16 -0.526 1.896 0.055
H17 -0.466 2.274 -1.704
H18 -2.608 1.018 -0.616
H19 -1.760 -1.499 -0.246
H20 -1.131 -0.131 1.001

Forces:
C1 -0.447 13.889 16.766
C2 1.183 -12.508 -15.954
C3 -3.788 -0.916 0.881
C4 0.643 10.320 14.448
C5 4.992 1.644 -5.334
C6 0.274 -0.142 1.303
C7 -10.147 0.332 0.386
Cl8 1.026 0.014 1.407
C9 3.782 5.005 -2.710
H10 -0.745 -2.228 -1.936
H11 1.545 0.757 -0.561
H12 1.689 -0.640 -0.306
H13 0.227 -9.016 -9.647
H14 -1.377 -1.301 -0.355
H15 -0.043 0.204 2.028
H16 0.095 0.675 0.170
H17 0.518 -0.848 0.390
H18 3.395 -1.467 -0.980
H19 -2.247 -2.181 0.379
H20 -0.575 -1.596 -0.371

CC(=O)C/C(C)=C\c1ccccc1

Energy above the relaxed shape: 0.548 eV

Positions:
C1 0.891 -0.887 3.330
C2 0.819 0.144 2.232
O3 1.755 0.864 1.967
C4 -0.506 0.095 1.408
C5 -0.636 1.393 0.567
C6 -0.932 2.691 1.253
C7 -0.536 1.316 -0.767
C8 -0.191 0.118 -1.553
C9 -0.945 -0.219 -2.681
C10 -0.634 -1.342 -3.436
C11 0.448 -2.144 -3.084
C12 1.221 -1.805 -1.978
C13 0.907 -0.682 -1.221
H14 0.515 -1.847 2.976
H15 1.912 -0.986 3.682
H16 0.251 -0.576 4.157
H17 -1.302 0.209 2.213
H18 -0.587 -0.731 0.923
H19 -1.045 3.502 0.537
H20 -1.848 2.619 1.844
H21 -0.120 2.947 1.936
H22 -0.735 2.216 -1.340
H23 -1.786 0.403 -2.959
H24 -1.232 -1.592 -4.301
H25 0.694 -3.014 -3.675
H26 2.078 -2.408 -1.712
H27 1.535 -0.396 -0.389

Forces:
C1 -0.008 0.137 0.155
C2 -0.168 -0.911 -0.685
O3 -0.426 0.087 0.064
C4 0.429 7.971 4.648
C5 0.021 -1.451 -0.265
C6 0.035 -0.312 0.255
C7 -0.024 0.242 -0.126
C8 -0.040 0.019 0.008
C9 0.021 -0.020 -0.006
C10 0.001 -0.001 0.002
C11 0.002 0.010 -0.002
C12 -0.001 -0.013 0.000
C13 0.020 0.003 -0.021
H14 0.000 0.024 -0.023
H15 0.030 -0.002 0.035
H16 0.002 -0.027 0.012
H17 0.637 -0.603 -0.913
H18 -0.576 -5.137 -3.079
H19 0.017 -0.061 -0.035
H20 0.011 0.015 0.006
H21 -0.005 0.021 0.010
H22 0.041 0.001 -0.039
H23 -0.012 0.009 -0.001
H24 -0.008 -0.001 -0.006
H25 0.000 -0.006 0.003
H26 -0.002 0.003 -0.004
H27 0.004 0.000 0.005